Computed bond lengths and angles (isolated molecules, atoms numbered as in the SMILES, hydrogens last)

O=S(=O)(Nc1cc2c(cn1)NCCC2)[C@@H]1CCCc2cnccc21:

bond: length (Å)
O1=S2: 1.427
S2=O3: 1.426
S2-N4: 1.644
N4-C5: 1.422
C5:C6: 1.390
C6:C7: 1.385
C7:C8: 1.405
C8:C9: 1.395
C9:N10: 1.333
C8-N11: 1.389
N11-C12: 1.455
C12-C13: 1.519
C13-C14: 1.524
S2-C15: 1.810
C15-C16: 1.536
C16-C17: 1.522
C17-C18: 1.523
C18-C19: 1.503
C19:C20: 1.397
C20:N21: 1.331
N21:C22: 1.338
C22:C23: 1.384
C23:C24: 1.396
N10:C5: 1.327
C24-C15: 1.512
C14-C7: 1.506
C24:C19: 1.395

angle: value (degrees)
O1-S2-O3: 121.0
O1-S2-N4: 105.1
O1-S2-C15: 106.5
O3-S2-N4: 107.9
O3-S2-C15: 108.0
N4-S2-C15: 107.5
S2-N4-C5: 122.1
N4-C5-C6: 121.6
N4-C5-N10: 114.8
C6-C5-N10: 123.5
C5-C6-C7: 119.1
C6-C7-C8: 118.1
C6-C7-C14: 121.5
C8-C7-C14: 120.4

O=S(=O)(Nc1cc2ccccc2s1)c1ccccc1:

bond: length (Å)
O1=S2: 1.425
S2=O3: 1.423
S2-N4: 1.662
N4-C5: 1.405
C5:C6: 1.356
C6:C7: 1.434
C7:C8: 1.402
C8:C9: 1.382
C9:C10: 1.403
C10:C11: 1.384
C11:C12: 1.395
C12:S13: 1.734
S2-C14: 1.758
C14:C15: 1.392
C15:C16: 1.389
C16:C17: 1.392
C17:C18: 1.391
C18:C19: 1.390
S13:C5: 1.745
C19:C14: 1.392
C12:C7: 1.408

angle: value (degrees)
O1-S2-O3: 122.5
O1-S2-N4: 104.3
O1-S2-C14: 109.2
O3-S2-N4: 106.9
O3-S2-C14: 107.9
N4-S2-C14: 104.5
S2-N4-C5: 119.1
N4-C5-C6: 126.6
N4-C5-S13: 119.9
C6-C5-S13: 113.4
C5-C6-C7: 112.1
C6-C7-C8: 128.9
C6-C7-C12: 112.3
C8-C7-C12: 118.8

O=S(=O)(Nc1cc[nH]c1)[C@@H]1C[C@@H]2SCC[C@@H]21:

bond: length (Å)
O1=S2: 1.427
S2=O3: 1.430
S2-N4: 1.643
N4-C5: 1.415
C5:C6: 1.422
C6:C7: 1.373
C7:N8: 1.366
N8:C9: 1.368
S2-C10: 1.768
C10-C11: 1.540
C11-C12: 1.550
C12-S13: 1.797
S13-C14: 1.815
C14-C15: 1.527
C15-C16: 1.531
C9:C5: 1.374
C16-C10: 1.554
C16-C12: 1.562

angle: value (degrees)
O1-S2-O3: 121.0
O1-S2-N4: 107.9
O1-S2-C10: 107.1
O3-S2-N4: 105.1
O3-S2-C10: 109.8
N4-S2-C10: 104.8
S2-N4-C5: 119.9
N4-C5-C6: 126.7
N4-C5-C9: 125.2
C6-C5-C9: 108.1
C5-C6-C7: 106.7
C6-C7-N8: 107.9
C7-N8-C9: 110.3
N8-C9-C5: 106.9

O=S(=O)(Nc1cc[nH]c1)[C@@H]1C[C@H]2SCC[C@H]12:

bond: length (Å)
O1=S2: 1.426
S2=O3: 1.430
S2-N4: 1.642
N4-C5: 1.415
C5:C6: 1.422
C6:C7: 1.374
C7:N8: 1.367
N8:C9: 1.368
S2-C10: 1.771
C10-C11: 1.568
C11-C12: 1.546
C12-S13: 1.800
S13-C14: 1.868
C14-C15: 1.560
C15-C16: 1.509
C9:C5: 1.373
C16-C10: 1.553
C16-C12: 1.510

angle: value (degrees)
O1-S2-O3: 121.2
O1-S2-N4: 107.8
O1-S2-C10: 106.9
O3-S2-N4: 105.1
O3-S2-C10: 110.3
N4-S2-C10: 104.3
S2-N4-C5: 119.8
N4-C5-C6: 126.7
N4-C5-C9: 125.1
C6-C5-C9: 108.1
C5-C6-C7: 106.7
C6-C7-N8: 107.9
C7-N8-C9: 110.3
N8-C9-C5: 106.9

O=S(=O)(Nc1cc[nH]c1)[C@@H]1CNCS1:

bond: length (Å)
O1=S2: 1.431
S2=O3: 1.427
S2-N4: 1.638
N4-C5: 1.419
C5:C6: 1.419
C6:C7: 1.372
C7:N8: 1.368
N8:C9: 1.368
S2-C10: 1.799
C10-C11: 1.547
C11-N12: 1.450
N12-C13: 1.432
C13-S14: 1.873
C9:C5: 1.376
S14-C10: 1.798

angle: value (degrees)
O1-S2-O3: 121.0
O1-S2-N4: 105.8
O1-S2-C10: 108.2
O3-S2-N4: 108.2
O3-S2-C10: 106.2
N4-S2-C10: 106.7
S2-N4-C5: 118.5
N4-C5-C6: 125.8
N4-C5-C9: 125.9
C6-C5-C9: 108.3
C5-C6-C7: 106.5
C6-C7-N8: 108.2
C7-N8-C9: 110.0
N8-C9-C5: 106.9

O=S(=O)(Nc1cc[nH]c1)c1ccncc1CO:

bond: length (Å)
O1=S2: 1.431
S2=O3: 1.422
S2-N4: 1.642
N4-C5: 1.420
C5:C6: 1.421
C6:C7: 1.373
C7:N8: 1.368
N8:C9: 1.367
S2-C10: 1.771
C10:C11: 1.388
C11:C12: 1.390
C12:N13: 1.332
N13:C14: 1.335
C14:C15: 1.394
C15-C16: 1.510
C16-O17: 1.422
C9:C5: 1.373
C15:C10: 1.400

angle: value (degrees)
O1-S2-O3: 120.8
O1-S2-N4: 106.3
O1-S2-C10: 109.0
O3-S2-N4: 107.9
O3-S2-C10: 107.7
N4-S2-C10: 103.9
S2-N4-C5: 117.7
N4-C5-C6: 126.2
N4-C5-C9: 125.5
C6-C5-C9: 108.3
C5-C6-C7: 106.6
C6-C7-N8: 107.9
C7-N8-C9: 110.3
N8-C9-C5: 106.8